## Electron affinities of radicals, computed (gas phase, 298.15 K, machine-learned potential, ±2 kJ/mol)

radical: anion; electron affinity (kJ/mol)
[CH2]S(=O)(=O)CC(C)Br: [CH2-]S(=O)(=O)CC(C)Br; 253.2
C[C](C#N)CC(C)(C)C: C[C-](C#N)CC(C)(C)C; 122.7